# Conformers (calculated, gas phase, atoms numbered as in the SMILES, hydrogens last, ±0.004 eV)

## NC(=O)CC(=O)/C=C(/O)Cl

| conformer | shape | energy above the lowest (eV) |
| --- | --- | --- |
| 1 | H11-N1-C2-O3 166°; N1-C2-C4-C5 44°; C2-C4-C5-O6 -45°; C4-C5-C7-C8 179°; C7-C8-O9-H16 -179°; hydrogen bond N1-H···O6 2.01 Å | 0.000 |
| 2 | H11-N1-C2-O3 167°; N1-C2-C4-C5 41°; C2-C4-C5-O6 -40°; C4-C5-C7-C8 174°; C7-C8-O9-H16 180°; hydrogen bond N1-H···O6 1.99 Å | 0.000 |
| 3 | H11-N1-C2-O3 180°; N1-C2-C4-C5 -3°; C2-C4-C5-O6 5°; C4-C5-C7-C8 -177°; C7-C8-O9-H16 -180°; hydrogen bond N1-H···O6 1.92 Å | 0.009 |
| 4 | H11-N1-C2-O3 -165°; N1-C2-C4-C5 -29°; C2-C4-C5-O6 16°; C4-C5-C7-C8 -12°; C7-C8-O9-H16 179°; hydrogen bond N1-H···O6 1.94 Å | 0.069 |

## CC(=O)O[C@H]1O[C@H]1c1ccccc1

| conformer | shape | energy above the lowest (eV) |
| --- | --- | --- |
| 1 | C1-C2-O4-C5 174°; C2-O4-C5-O6 -151°; O6-C7-C8-C9 10° | 0.000 |
| 2 | C1-C2-O4-C5 174°; C2-O4-C5-O6 -153°; O6-C7-C8-C9 -169° | 0.002 |
| 3 | C1-C2-O4-C5 -178°; C2-O4-C5-O6 96°; O6-C7-C8-C9 12° | 0.022 |
| 4 | C1-C2-O4-C5 1°; C2-O4-C5-O6 73°; O6-C7-C8-C9 18° | 0.230 |